Electron affinities of radicals (calculated, isolated molecules, 298.15 K, machine-learned potential, ±0.6 kcal/mol)

radical: anion; electron affinity (kcal/mol)
[CH2]C(=O)OCNS(=O)(=O)c1cccc(C=O)c1: [CH2-]C(=O)OCNS(=O)(=O)c1cccc(C=O)c1; 63.0
CC(=O)OC[N]S(=O)(=O)c1cccc(C=O)c1: CC(=O)OC[N-]S(=O)(=O)c1cccc(C=O)c1; 89.0